## Calculated electron affinities of radicals (isolated molecules, 298.15 K, machine-learned potential, ±2 kJ/mol)

radical	anion	electron affinity (kJ/mol)
CC(=O)Oc1ccccc1[NH]	CC(=O)Oc1ccccc1[NH-]	194.6
[CH2]C(=O)Oc1ccccc1F	[CH2-]C(=O)Oc1ccccc1F	205.5
[CH2]C(=O)Oc1ccccc1N	[CH2-]C(=O)Oc1ccccc1N	216.5